**Computed conformers (isolated molecules, atoms numbered as in the SMILES, hydrogens last, from a machine-learned potential, ±0.4 kJ/mol)**

C[C@]1(C#N)[C@H](N/C=N/O)CS[C@@H]1F:

conformer	shape	ΔE (kJ/mol)
1	C2-C5-N6-C7 168°; C5-N6-C7-N8 -10°; C7-N8-O9-H20 -179°	0.0
2	C2-C5-N6-C7 93°; C5-N6-C7-N8 8°; C7-N8-O9-H20 -180°	2.8
3	C2-C5-N6-C7 166°; C5-N6-C7-N8 140°; C7-N8-O9-H20 179°	9.3
4	C2-C5-N6-C7 166°; C5-N6-C7-N8 14°; C7-N8-O9-H20 178°	16.2

C[C@]1(C#N)[C@H](NS(=O)(=O)c2cnnnc2)CC[C@H]1[N+](=O)[O-]:

conformer	shape	ΔE (kJ/mol)
1	C2-C5-N6-S7 131°; C5-N6-S7-O8 160°; N6-S7-C10-C11 -78°; C17-C18-N19-O20 45°	0.0
2	C2-C5-N6-S7 134°; C5-N6-S7-O8 162°; N6-S7-C10-C11 103°; C17-C18-N19-O20 -132°	0.1
3	C2-C5-N6-S7 76°; C5-N6-S7-O8 169°; N6-S7-C10-C11 86°; C17-C18-N19-O20 -129°	4.1
4	C2-C5-N6-S7 -176°; C5-N6-S7-O8 56°; N6-S7-C10-C11 99°; C17-C18-N19-O20 -141°	5.0

C[C@]1(C#N)[C@H](NS(=O)(=O)c2cnnnc2)CC[C@@H]1[N+](=O)[O-]:

conformer	shape	ΔE (kJ/mol)
1	C2-C5-N6-S7 116°; C5-N6-S7-O8 -37°; N6-S7-C10-C11 -98°; C17-C18-N19-O20 -41°; hydrogen bond N6-H···O20 2.17 Å	0.0
2	C2-C5-N6-S7 105°; C5-N6-S7-O8 -14°; N6-S7-C10-C11 89°; C17-C18-N19-O20 -42°; hydrogen bond N6-H···O20 2.04 Å	0.6
3	C2-C5-N6-S7 138°; C5-N6-S7-O8 -37°; N6-S7-C10-C11 87°; C17-C18-N19-O20 -41°; hydrogen bond N6-H···O20 2.07 Å	0.8
4	C2-C5-N6-S7 124°; C5-N6-S7-O8 155°; N6-S7-C10-C11 -79°; C17-C18-N19-O20 137°; hydrogen bond N6-H···O21 2.15 Å	2.6

C[C@]1(C#N)[C@@H](NS(=O)(=O)c2cnnnc2)CC[C@@H]1[N+](=O)[O-]:

conformer	shape	ΔE (kJ/mol)
1	C2-C5-N6-S7 -132°; C5-N6-S7-O8 43°; N6-S7-C10-C11 90°; C17-C18-N19-O20 -40°	0.0
2	C2-C5-N6-S7 -126°; C5-N6-S7-O8 178°; N6-S7-C10-C11 90°; C17-C18-N19-O20 142°	0.0
3	C2-C5-N6-S7 -140°; C5-N6-S7-O8 -25°; N6-S7-C10-C11 -100°; C17-C18-N19-O20 139°	2.0
4	C2-C5-N6-S7 -146°; C5-N6-S7-O8 -160°; N6-S7-C10-C11 -102°; C17-C18-N19-O20 -43°	2.2

C[C@@]1(C#N)[C@H](NS(=O)(=O)c2cnnnc2)CC[C@@H]1[N+](=O)[O-]:

conformer	shape	ΔE (kJ/mol)
1	C2-C5-N6-S7 111°; C5-N6-S7-O8 38°; N6-S7-C10-C11 -88°; C17-C18-N19-O20 -77°; hydrogen bond N6-H···O20 2.26 Å	0.0
2	C2-C5-N6-S7 136°; C5-N6-S7-O8 -41°; N6-S7-C10-C11 -95°; C17-C18-N19-O20 156°	4.8
3	C2-C5-N6-S7 132°; C5-N6-S7-O8 -38°; N6-S7-C10-C11 -91°; C17-C18-N19-O20 -25°	4.9
4	C2-C5-N6-S7 132°; C5-N6-S7-O8 24°; N6-S7-C10-C11 -82°; C17-C18-N19-O20 -132°	6.0

C[C@]1(C#N)[C@H]([N+](=O)[O-])CO[C@H](C/C=N\O)C[C@]1(N)/C=N/O:

conformer	shape	ΔE (kJ/mol)
1	C2-C5-N6-O7 125°; O10-C11-C12-C13 177°; C11-C12-C13-N14 -75°; C13-N14-O15-H32 -178°; C16-C17-N18-H35 -173°	0.0
2	C2-C5-N6-O7 -60°; O10-C11-C12-C13 -58°; C11-C12-C13-N14 -101°; C13-N14-O15-H32 -177°; C16-C17-N18-H35 -171°	1.5
3	C2-C5-N6-O7 -102°; O10-C11-C12-C13 64°; C11-C12-C13-N14 81°; C13-N14-O15-H32 178°; C16-C17-N18-H35 -169°	3.9
4	C2-C5-N6-O7 -58°; O10-C11-C12-C13 173°; C11-C12-C13-N14 156°; C13-N14-O15-H32 -179°; C16-C17-N18-H35 -173°	6.5
5	C2-C5-N6-O7 -100°; O10-C11-C12-C13 178°; C11-C12-C13-N14 -76°; C13-N14-O15-H32 -177°; C16-C17-N18-H35 -52°	8.4